## Isomers of C9H15F2N3O4 (calculated, gas phase, 298.15 K, from a machine-learned potential, ±1.2 kJ/mol)

isomer	relative enthalpy (kJ/mol)
N[C@@H]1CCCC[C@@H]([N+](=O)[O-])[C@@H](C(F)F)[C@H]1[N+](=O)[O-]	23.4
N[C@@H]1CCCC[C@@H]([N+](=O)[O-])[C@H](C(F)F)[C@H]1[N+](=O)[O-]	6.4
N[C@@H]1CCCC[C@@H]([N+](=O)[O-])[C@H](C(F)F)[C@@H]1[N+](=O)[O-]	1.4
N[C@@H]1CCCC[C@@H]([N+](=O)[O-])[C@@H](C(F)F)[C@@H]1[N+](=O)[O-]	0.0